Acidities (calculated, isolated molecules, 298.15 K, machine-learned potential, ±2 kJ/mol)

CCC=CC(=O)CCO:

ion formed: atom; deprotonation enthalpy (kJ/mol)
CCC=CC(=O)[CH-]CO: C; 1485
CCC=CC(=O)CC[O-]: O; 1535

CCC=CC(=O)CN(C)C:

CCC=CC(=O)[CH-]N(C)C: C; 1512

CCC=CC(=O)CNC(C)=O:

CCC=CC(=O)[CH-]NC(C)=O: C; 1461
CCC=CC(=O)C[N-]C(C)=O: N; 1478
[CH2-]C(=O)NCC(=O)C=CCC: C; 1554

CCC=CC(=O)CO:

CCC=CC(=O)[CH-]O: C; 1493
CCC=CC(=O)C[O-]: O; 1545

CCC=CC(=O)COC:

CCC=CC(=O)[CH-]OC: C; 1507

CCC=CC(=O)CSC:

CCC=CC(=O)[CH-]SC: C; 1480

CCC=CC(=O)C[N+](=O)[O-]:

CCC=CC(=O)[CH-][N+](=O)[O-]: C; 1389

CCC=CC(=O)Cc1ccccc1:

CCC=CC(=O)[CH-]c1ccccc1: C; 1451